Distorted molecules, calculated forces (eV/Å, ±0.009) and positions (Å). Atoms in the order of the SMILES, hydrogens last

## CC#CNC(=O)Nc1ccc(C)cc1

Energy above the relaxed shape: 1.60 eV

26
forces, positions
C -2.02 0.42 0.04 -2.18 4.59 -0.91
C -0.65 1.31 -1.25 -1.50 3.84 0.14
C -0.56 0.81 -0.70 -0.85 3.34 1.00
N 1.75 0.45 5.28 0.00 2.81 1.83
C 3.71 -2.15 1.81 0.35 1.49 1.84
O -2.06 1.28 -1.32 1.10 1.02 2.74
N -2.14 0.96 -2.09 0.08 0.84 0.71
C 0.13 -1.57 -0.88 0.33 -0.46 0.33
C 1.85 -1.63 -0.36 1.01 -1.37 1.07
C -3.50 2.48 -2.13 1.42 -2.66 0.57
C -0.57 1.68 -0.11 0.87 -3.08 -0.65
C 0.31 -2.65 -1.42 1.08 -4.44 -1.13
C 2.67 -5.48 1.16 0.08 -2.12 -1.45
C -2.89 6.36 0.05 -0.09 -0.95 -0.94
H 0.67 -0.09 -0.02 -3.28 4.60 -0.72
H 0.56 -0.41 0.53 -1.94 5.65 -1.06
H 0.31 -0.43 -0.51 -2.09 4.12 -1.87
H -0.72 -0.86 -2.79 0.22 3.24 2.82
H 0.65 -0.76 0.56 -0.52 1.39 0.06
H 0.26 0.57 1.50 1.46 -1.09 1.97
H 1.31 -1.41 1.19 1.90 -3.30 1.21
H 0.12 0.26 -0.46 1.99 -4.86 -0.69
H 0.03 1.03 -0.34 0.34 -5.21 -0.78
H 0.04 0.18 1.74 1.12 -4.53 -2.27
H -0.18 0.16 -0.31 -0.31 -2.47 -2.39
H 0.91 -0.51 0.83 -0.74 -0.25 -1.56

## C[C@H](CC(N)=O)OC(=O)CC1CCC1

Energy above the relaxed shape: 0.58 eV

31
forces, positions
C 1.29 2.02 0.97 1.49 -2.93 0.70
C -0.17 0.19 -0.40 0.31 -1.98 0.82
C -2.36 1.63 0.58 -0.62 -2.17 -0.39
C 1.08 -0.99 -0.22 -1.83 -3.07 -0.02
N 0.98 -2.38 -2.02 -2.74 -2.46 0.83
O -0.76 2.30 1.09 -1.85 -4.25 -0.42
O 1.12 -1.37 -0.07 0.80 -0.60 0.81
C 2.03 1.35 -1.43 -0.03 0.32 1.25
O -3.05 -0.58 1.19 -1.14 0.09 1.58
C -0.53 -0.56 1.62 0.55 1.71 1.10
C 1.03 -0.29 -0.52 0.07 2.36 -0.15
C 0.23 -1.00 0.46 0.55 1.80 -1.52
C 1.76 -0.37 -0.43 0.60 3.24 -2.02
C 0.45 0.39 0.69 0.69 3.70 -0.57
H -0.27 -0.86 -0.20 1.13 -3.93 0.65
H -0.65 -0.22 -1.19 2.14 -2.82 1.62
H -0.34 -0.46 0.69 2.07 -2.65 -0.20
H 0.18 -0.07 -0.29 -0.25 -2.11 1.75
H 0.31 -0.22 -0.29 -0.14 -2.58 -1.26
H 0.83 -1.36 0.24 -1.08 -1.15 -0.66
H 0.12 0.98 0.55 -2.55 -1.56 1.18
H -0.42 0.16 0.39 -3.42 -3.09 1.20
H 0.19 0.04 -0.36 0.18 2.25 1.99
H 0.70 0.13 -0.19 1.61 1.64 1.18
H -1.31 0.22 -0.19 -0.98 2.40 -0.10
H -0.42 0.24 -0.13 1.57 1.38 -1.39
H 0.04 0.25 0.01 -0.06 1.05 -2.02
H -0.27 0.09 0.07 1.46 3.47 -2.66
H -1.08 0.47 -0.37 -0.29 3.51 -2.53
H 0.11 0.14 0.13 0.16 4.60 -0.30
H -0.83 0.14 -0.39 1.75 3.73 -0.21

## O=C(OCCCO)OCOC(F)(F)F

Energy above the relaxed shape: 0.45 eV

23
forces, positions
O 4.96 -4.32 0.51 -1.55 1.37 -0.94
C -3.92 3.40 -0.42 -0.56 0.51 -0.84
O -0.76 0.14 -0.30 0.60 0.69 -0.21
C 0.05 0.19 0.05 0.72 1.97 0.46
C 0.01 -0.03 -0.04 2.10 2.04 1.06
C 0.02 0.01 0.01 2.41 0.91 2.03
O -0.01 0.01 0.00 2.75 -0.30 1.39
O -0.19 0.73 0.23 -0.53 -0.73 -1.37
C -0.23 -0.05 -0.07 -1.73 -1.12 -2.00
O 0.06 0.02 -0.03 -2.68 -1.55 -1.04
C -0.02 0.00 -0.02 -2.61 -2.85 -0.68
F 0.01 0.00 0.00 -1.42 -3.16 -0.16
F 0.01 0.00 -0.01 -2.81 -3.67 -1.71
F 0.00 -0.01 0.02 -3.54 -3.07 0.22
H -0.01 -0.05 0.01 0.55 2.76 -0.27
H -0.02 -0.02 -0.01 -0.05 2.02 1.22
H 0.00 0.00 0.00 2.17 3.00 1.58
H 0.00 0.00 0.02 2.86 2.04 0.27
H -0.01 0.00 0.01 1.57 0.77 2.72
H 0.00 0.00 0.00 3.28 1.18 2.63
H 0.01 -0.02 0.01 2.04 -0.52 0.79
H 0.01 -0.02 0.01 -1.47 -1.92 -2.68
H 0.03 0.01 0.03 -2.19 -0.28 -2.50

## N[C@](O)(F)C[C@H]1CO1

Energy above the relaxed shape: 0.27 eV

16
forces, positions
N 2.73 -1.13 0.60 1.12 0.12 2.12
C -1.51 1.31 0.70 0.28 -0.14 1.04
O 0.08 -0.45 -0.34 -0.99 0.22 1.50
F -0.14 -0.40 -0.25 0.30 -1.49 0.72
C 0.23 -1.40 -1.21 0.68 0.65 -0.18
C 0.98 1.14 -0.24 -0.23 0.49 -1.39
C -0.87 1.38 -1.62 -0.96 -0.72 -1.75
O -0.32 0.06 -0.35 -1.62 0.42 -1.11
H 0.05 0.06 -0.62 0.71 -0.18 3.01
H -1.49 1.06 0.51 2.02 -0.43 1.97
H 0.06 -0.07 0.02 -1.56 0.32 0.72
H -0.06 0.50 0.35 0.79 1.69 0.06
H 0.08 0.22 0.03 1.66 0.26 -0.48
H -0.44 -0.88 0.86 0.05 1.20 -2.22
H 0.33 -0.07 0.74 -1.27 -0.82 -2.81
H 0.29 -1.34 0.82 -0.97 -1.57 -1.16

## C(=C\[C@H]1C[C@H]1c1ccncc1)/c1ccccc1

Energy above the relaxed shape: 0.79 eV

32
forces, positions
C -0.02 -1.82 -0.64 -0.38 -1.54 -0.84
C 1.62 -0.69 -2.14 -0.19 -0.26 -1.07
C -0.28 1.89 0.03 0.61 0.22 -2.20
C 2.15 -1.44 0.07 0.25 1.58 -2.85
C -0.18 -1.09 -3.39 1.52 1.44 -1.98
C -0.86 1.92 2.54 1.68 2.06 -0.71
C 1.88 -1.18 1.86 0.93 3.21 -0.34
C 0.22 -1.40 -2.11 1.12 3.72 0.99
N 0.40 -0.62 0.20 1.91 3.19 1.89
C 0.02 0.96 0.50 2.60 2.08 1.53
C -0.31 -0.27 -0.57 2.52 1.52 0.28
C -1.29 -1.10 1.54 -1.13 -2.09 0.25
C 1.15 0.44 -1.33 -1.49 -1.36 1.41
C 0.35 2.95 1.29 -2.24 -1.93 2.43
C -1.05 -4.06 -0.13 -2.69 -3.18 2.37
C -0.36 0.55 1.18 -2.34 -3.98 1.22
C -0.52 2.07 2.00 -1.58 -3.45 0.19
H -0.03 0.84 0.36 -0.02 -2.32 -1.54
H -1.06 1.79 1.72 -0.55 0.47 -0.44
H 0.31 -0.66 -0.39 0.99 -0.51 -2.87
H 0.12 -0.03 0.53 0.35 1.66 -3.94
H -1.13 0.70 0.63 -0.56 2.08 -2.43
H -0.77 -0.04 0.43 2.47 1.39 -2.57
H -0.74 0.52 -0.69 0.30 3.69 -1.02
H -0.74 1.24 0.52 0.60 4.59 1.26
H -0.26 -0.05 -0.28 3.27 1.69 2.30
H 0.21 -0.20 -0.04 3.08 0.63 0.05
H -0.37 -0.67 0.06 -1.11 -0.33 1.51
H 0.03 -0.36 -0.43 -2.44 -1.31 3.31
H 0.96 0.82 -1.58 -3.28 -3.66 3.24
H 0.00 0.02 -0.14 -2.67 -5.01 1.19
H 0.55 -1.04 -1.57 -1.38 -4.03 -0.64

## C[SiH2]OC(F)(F)F

Energy above the relaxed shape: 0.06 eV

12
forces, positions
C -0.19 0.82 0.58 -0.11 1.05 -1.47
Si -0.25 0.22 0.54 -0.13 0.96 0.37
O 0.09 -0.36 -0.21 -0.66 -0.55 0.90
C -0.16 1.55 0.23 0.08 -1.67 0.93
F -0.16 -0.40 -0.22 -0.69 -2.72 1.10
F 0.37 -0.29 0.15 0.92 -1.61 1.96
F -0.01 -0.38 -0.03 0.81 -1.80 -0.18
H -0.38 -0.16 -0.24 -1.07 0.77 -1.88
H -0.05 -0.01 0.01 0.11 2.07 -1.78
H 0.58 -0.62 -0.37 0.65 0.43 -1.87
H -0.14 -0.11 -0.10 1.21 1.23 0.94
H 0.29 -0.26 -0.35 -1.13 1.86 1.02